Calculated enthalpies of isomers (isolated molecules, 298.15 K):

C17H13Cl (±0.03 eV):

| isomer | relative enthalpy (eV) |
| --- | --- |
| Clc1cccc2ccc(Cc3ccccc3)cc12 | 0.000 |
| Clc1ccc2cccc(Cc3ccccc3)c2c1 | 0.005 |
| C#CC/C=C/c1cccc(-c2ccc(Cl)cc2)c1 | 2.469 |

C8H7BO3 (±0.02 eV):

| isomer | relative enthalpy (eV) |
| --- | --- |
| OB(O)c1cccc2ccoc12 | 0.000 |
| C#Cc1cccc(B(O)O)c1O | 1.086 |

C9H14N2O3 (±0.01 eV):

| isomer | relative enthalpy (eV) |
| --- | --- |
| C=C[C@H](N/C=C\NC(C)=O)C(=O)OC | 0.000 |
| C=C[C@H](N/C=C/NC(C)=O)C(=O)OC | 0.032 |

C10H13ClN5O2PS (±0.013 eV):

| isomer | relative enthalpy (eV) |
| --- | --- |
| COc1cc(Cl)[nH]c1N(c1nnsn1)[P@](C)[C@H](C)C=O | 0.000 |
| COc1cc(Cl)[nH]c1N(c1nnsn1)[P@](C)[C@@H](C)C=O | 0.015 |

C6H12BNO5 (±0.01 eV):

| isomer | relative enthalpy (eV) |
| --- | --- |
| OC[C@H]1[C@H]2OCN[C@H]2O[C@@H]1B(O)O | 0.000 |
| OC[C@H]1[C@H]2OCN[C@H]2O[C@H]1B(O)O | 0.207 |
| OC[C@H]1[C@@H]2OCN[C@H]2O[C@H]1B(O)O | 0.960 |
| OC[C@H]1[C@@H]2OCN[C@H]2O[C@@H]1B(O)O | 0.965 |

C11H15NO (±0.02 eV):

| isomer | relative enthalpy (eV) |
| --- | --- |
| CC(=O)Nc1cccc(C(C)C)c1 | 0.000 |
| CC(C)(C)c1ccccc1C(N)=O | 0.076 |
| CC(=O)Nc1ccccc1C(C)C | 0.091 |
| CC(=O)c1ccc(N)cc1C(C)C | 0.393 |

C14H17N3O4S (±0.014 eV):

| isomer | relative enthalpy (eV) |
| --- | --- |
| CC(=O)c1nnc(S(=O)(=O)NC#C[C@H]2CC[C@H]3CCC[C@H]32)o1 | 0.000 |
| CC(=O)c1nnc(S(=O)(=O)NC#C[C@H]2CC[C@@H]3CCC[C@@H]32)o1 | 0.045 |
| CC(=O)c1nnc(S(=O)(=O)NC#C[C@H]2CC[C@@H]3CCC[C@H]32)o1 | 0.352 |
| CC(=O)c1nnc(S(=O)(=O)NC#C[C@H]2CC[C@H]3CCC[C@@H]32)o1 | 0.414 |

C11H20 (±0.009 eV):

| isomer | relative enthalpy (eV) |
| --- | --- |
| CC[C@H]1CCC[C@H]2CCC[C@@H]21 | 0.000 |
| CC[C@H]1CCC[C@H]2CCC[C@H]21 | 0.031 |
| CC[C@H]1CCC[C@@H]2CCC[C@@H]21 | 0.063 |
| CC[C@H]1CCC[C@@H]2CCC[C@H]21 | 0.115 |